Electron affinities of radicals (computed, isolated molecules, 298.15 K, machine-learned potential, ±0.02 eV)

radical: anion; electron affinity (eV)
- N#C[CH]NC(=O)CC(N)=O: N#C[CH-]NC(=O)CC(N)=O; 2.072
- N#CCNC(=O)[CH]C(N)=O: N#CCNC(=O)[CH-]C(N)=O; 3.013
- N#CCNC(=O)CC([NH])=O: N#CCNC(=O)CC([NH-])=O; 3.841
- N#CC[N]C(=O)CC(N)=O: N#CC[N-]C(=O)CC(N)=O; 3.965